## Deprotonation enthalpies (computed, isolated molecules, 298.15 K, ±0.5 kcal/mol)

### NNc1cc(CC(=O)c2nnc(Cl)c(C(N)=O)n2)nc(NN)c1

ion formed: atom, deprotonation enthalpy (kcal/mol)
NNc1cc([CH-]C(=O)c2nnc(Cl)c(C(N)=O)n2)nc(NN)c1: C, 330.1
N[N-]c1cc(CC(=O)c2nnc(Cl)c(C(N)=O)n2)nc(NN)c1: N, 333.9
[NH-]C(=O)c1nc(C(=O)Cc2cc(NN)cc(NN)n2)nnc1Cl: N, 335.5
N[N-]c1cc(NN)cc(CC(=O)c2nnc(Cl)c(C(N)=O)n2)n1: N, 337.2
[NH-]Nc1cc(NN)cc(CC(=O)c2nnc(Cl)c(C(N)=O)n2)n1: N, 349.9
[NH-]Nc1cc(CC(=O)c2nnc(Cl)c(C(N)=O)n2)nc(NN)c1: N, 352.2

### NNc1cc(F)cnn1

N[N-]c1cc(F)cnn1: N, 347.0
[NH-]Nc1cc(F)cnn1: N, 367.3

### NNc1cc(O)cc(C=Cc2nnn[nH]2)c1S(N)(=O)=O

NNc1cc(O)cc(C=Cc2nnn[n-]2)c1S(N)(=O)=O: N, 319.7
NNc1cc([O-])cc(C=Cc2nnn[nH]2)c1S(N)(=O)=O: O, 321.8
[NH-]S(=O)(=O)c1c(C=Cc2nnn[nH]2)cc(O)cc1NN: N, 322.8
N[N-]c1cc(O)cc(C=Cc2nnn[nH]2)c1S(N)(=O)=O: N, 334.7
[NH-]Nc1cc(O)cc(C=Cc2nnn[nH]2)c1S(N)(=O)=O: N, 355.5

### NNc1cc(O)on1

NNc1cc([O-])on1: O, 328.5
N[N-]c1cc(O)on1: N, 359.9
[NH-]Nc1cc(O)on1: N, 379.8

### NNc1cc2ccccc2cn1

N[N-]c1cc2ccccc2cn1: N, 354.8
[NH-]Nc1cc2ccccc2cn1: N, 371.1

### NNc1ccc(B(O)O)cc1

NNc1ccc(B([O-])O)cc1: O, 351.4
N[N-]c1ccc(B(O)O)cc1: N, 357.5
[NH-]Nc1ccc(B(O)O)cc1: N, 375.3

### NNc1ccc(CO)cc1F

N[N-]c1ccc(CO)cc1F: N, 354.6
NNc1ccc(C[O-])cc1F: O, 366.4
[NH-]Nc1ccc(CO)cc1F: N, 372.0